Bond dissociation enthalpies of CC(=O)NCN=CCN, computed (isolated molecules, 298.15 K, ±2 kJ/mol):

| bond | radicals formed | bond dissociation enthalpy (kJ/mol) |
| --- | --- | --- |
| C-N | [CH2]NC(C)=O + [N]=CCN | 293 |
| C-N | [CH2]C=NCNC(C)=O + amino radical, [NH2] | 313 |
| C-H | CC(=O)NCN=C[CH]N + hydrogen atom, [H] | 316 |
| C-H | CC(=O)N[CH]N=CCN + hydrogen atom, [H] | 335 |
| C-C | [CH]=NCNC(C)=O + [CH2]N | 356 |
| C-N | CC([NH])=O + [CH2]N=CCN | 358 |
| C-C | methyl radical, [CH3] + NCC=NCN[C]=O | 372 |
| C-N | acetyl radical, C[C]=O + [NH]CN=CCN | 400 |
| C-H | CC(=O)NCN=[C]CN + hydrogen atom, [H] | 411 |
| C-H | [CH2]C(=O)NCN=CCN + hydrogen atom, [H] | 412 |
| N-H | CC(=O)NCN=CC[NH] + hydrogen atom, [H] | 415 |
| N-H | CC(=O)[N]CN=CCN + hydrogen atom, [H] | 454 |